**Conformers, computed (gas phase, atoms numbered as in the SMILES, hydrogens last, machine-learned potential, ±0.1 kcal/mol)**

CON1CCO[C@H](C=O)C1:

| conformer | shape | relative energy (kcal/mol) |
| --- | --- | --- |
| 1 | C1-O2-N3-C4 -128°; O6-C7-C8-O9 -171°; O2 on N3 equatorial; C8 on C7 equatorial | 0.00 |
| 2 | C1-O2-N3-C4 125°; O6-C7-C8-O9 -162°; O2 on N3 axial; C8 on C7 equatorial | 1.00 |
| 3 | C1-O2-N3-C4 119°; O6-C7-C8-O9 5°; O2 on N3 equatorial; C8 on C7 axial | 1.60 |
| 4 | C1-O2-N3-C4 -121°; O6-C7-C8-O9 -2°; O2 on N3 equatorial; C8 on C7 equatorial | 2.49 |

CON1CCO[C@H](CN)C1:

| conformer | shape | relative energy (kcal/mol) |
| --- | --- | --- |
| 1 | C1-O2-N3-C4 -121°; O6-C7-C8-N9 63°; C7-C8-N9-H21 -176°; O2 on N3 equatorial; C8 on C7 equatorial | 0.00 |
| 2 | C1-O2-N3-C4 -123°; O6-C7-C8-N9 -63°; C7-C8-N9-H21 61°; O2 on N3 equatorial; C8 on C7 equatorial | 0.47 |
| 3 | C1-O2-N3-C4 -122°; O6-C7-C8-N9 -58°; C7-C8-N9-H21 51°; O2 on N3 equatorial; C8 on C7 equatorial | 0.62 |
| 4 | C1-O2-N3-C4 -122°; O6-C7-C8-N9 176°; C7-C8-N9-H21 80°; O2 on N3 equatorial; C8 on C7 equatorial | 1.29 |
| 5 | C1-O2-N3-C4 -121°; O6-C7-C8-N9 172°; C7-C8-N9-H21 -57°; O2 on N3 equatorial; C8 on C7 equatorial | 1.40 |